**Geometry, computed (isolated molecules, Å, at the energy minimum)**

17
C5H9NOS
C 1.01 -1.86 0.52
H -0.84 -1.14 -1.49
H 3.07 -1.62 0.86
H 2.35 -3.25 1.34
C -0.24 -0.31 -1.14
H -2.79 1.53 0.76
H -2.26 1.77 -0.94
H 0.14 -2.50 0.60
H -0.02 0.49 -1.84
H 1.62 0.15 -0.11
N -0.53 0.10 0.24
C -2.13 2.08 0.10
H -2.30 3.15 0.19
O 0.38 2.45 -0.48
C 2.20 -2.27 0.93
S -0.43 1.77 0.55
C 0.77 -0.53 -0.07

Structure: C=C[C@H]1C[N@]1[S@](C)=O